Bond lengths and angles (computed, isolated molecules, atoms numbered as in the SMILES, hydrogens last)

**COc1ccc([C@@H](N)C(=O)NCCN)cc1**

bond	length (Å)
C1-O2	1.414
O2-C3	1.358
C3:C4	1.397
C4:C5	1.382
C5:C6	1.398
C6-C7	1.513
C7-N8	1.461
C7-C9	1.532
C9=O10	1.220
C9-N11	1.350
N11-C12	1.446
C12-C13	1.529
C13-N14	1.454
C6:C15	1.389
C15:C16	1.396
C16:C3	1.391
C1-H17	1.091
C1-H18	1.085
C1-H19	1.091
C4-H20	1.080
C5-H21	1.082
C7-H22	1.092
N8-H23	1.012
N8-H24	1.012
N11-H25	1.008
C12-H26	1.091
C12-H27	1.089
C13-H28	1.092
C13-H29	1.092
N14-H30	1.013
N14-H31	1.013
C15-H32	1.082
C16-H33	1.079

angle	value (degrees)
C1-O2-C3	116.9
O2-C3-C4	115.7
O2-C3-C16	124.5
C4-C3-C16	119.7
C3-C4-C5	120.1
C4-C5-C6	120.9
C5-C6-C7	119.7
C5-C6-C15	118.5
C7-C6-C15	121.7
C6-C7-N8	110.9
C6-C7-C9	106.4
N8-C7-C9	111.2
C7-C9-O10	120.7
C7-C9-N11	114.4

**Nc1ccc(C[C@@H](O)F)cc1**

bond	length (Å)
N1-C2	1.395
C2:C3	1.398
C3:C4	1.386
C4:C5	1.397
C5-C6	1.503
C6-C7	1.521
C7-O8	1.373
C7-F9	1.393
C5:C10	1.394
C10:C11	1.390
C11:C2	1.394
N1-H12	1.006
N1-H13	1.006
C3-H14	1.082
C4-H15	1.081
C6-H16	1.090
C6-H17	1.090
C7-H18	1.088
O8-H19	0.964
C10-H20	1.083
C11-H21	1.082

angle	value (degrees)
N1-C2-C3	120.5
N1-C2-C11	120.8
C3-C2-C11	118.6
C2-C3-C4	120.6
C3-C4-C5	121.2
C4-C5-C6	121.2
C4-C5-C10	117.8
C6-C5-C10	120.9
C5-C6-C7	112.2
C6-C7-O8	113.8
C6-C7-F9	107.8
O8-C7-F9	109.5
C5-C10-C11	121.4
C10-C11-C2	120.3

**C=COCc1ccc([N+](=O)[O-])cc1**

bond	length (Å)
C1=C2	1.332
C2-O3	1.359
O3-C4	1.414
C4-C5	1.508
C5:C6	1.393
C6:C7	1.388
C7:C8	1.386
C8-N9	1.468
N9=O10	1.222
N9-O11	1.222
C8:C12	1.386
C12:C13	1.388
C13:C5	1.393
C1-H14	1.078
C1-H15	1.078
C2-H16	1.080
C4-H17	1.089
C4-H18	1.093
C6-H19	1.080
C7-H20	1.078
C12-H21	1.078
C13-H22	1.082

angle	value (degrees)
C1-C2-O3	127.9
C2-O3-C4	116.4
O3-C4-C5	113.6
C4-C5-C6	120.8
C4-C5-C13	119.6
C6-C5-C13	119.6
C5-C6-C7	120.5
C6-C7-C8	118.6
C7-C8-N9	118.9
C7-C8-C12	122.3
N9-C8-C12	118.8
C8-N9-O10	117.6
C8-N9-O11	117.6
O10-N9-O11	124.8

**CCOc1cc2c(c(C(=O)Nc3nc[nH]n3)c1)CCCC2**

bond	length (Å)
C1-C2	1.508
C2-O3	1.420
O3-C4	1.359
C4:C5	1.385
C5:C6	1.402
C6:C7	1.395
C7:C8	1.409
C8-C9	1.502
C9=O10	1.210
C9-N11	1.379
N11-C12	1.382
C12:N13	1.363
N13:C14	1.317
C14:N15	1.337
N15:N16	1.360
C8:C17	1.386
C7-C18	1.513
C18-C19	1.522
C19-C20	1.520
C20-C21	1.520
C17:C4	1.395
C21-C6	1.512
N16:C12	1.320
C1-H22	1.089
C1-H23	1.088
C1-H24	1.088
C2-H25	1.094
C2-H26	1.093
C5-H27	1.081
N11-H28	1.005
C14-H29	1.075
N15-H30	1.003
C17-H31	1.082
C18-H32	1.095
C18-H33	1.087
C19-H34	1.094
C19-H35	1.090
C20-H36	1.094
C20-H37	1.090
C21-H38	1.094
C21-H39	1.091

angle	value (degrees)
C1-C2-O3	107.3
C2-O3-C4	117.2
O3-C4-C5	125.0
O3-C4-C17	115.8
C5-C4-C17	119.2
C4-C5-C6	120.7
C5-C6-C7	120.8
C5-C6-C21	117.6
C7-C6-C21	121.6
C6-C7-C8	117.7
C6-C7-C18	121.4
C8-C7-C18	120.8
C7-C8-C9	120.8
C7-C8-C17	121.5